Enthalpies of isomers, calculated (isolated molecules, 298.15 K):

**C8H13NO3 (±0.9 kJ/mol)**

isomer,enthalpy above the lowest of these (kJ/mol)
C=CC/N=C(\COC(C)=O)OC,0.0
C=CC/N=C(/COC(C)=O)OC,17.3

**C7H10O2 (±1.7 kJ/mol)**

isomer,enthalpy above the lowest of these (kJ/mol)
C=C(C)/C(O)=C/C(C)=O,0.0
CCC(=O)/C=C/C(C)=O,17.3
CC/C=C/C(=O)CC=O,49.6
OC1=CCC[C@H]1[C@H]1CO1,120.1
C=CO[C@H](C=C)C(C)=O,123.5

**C11H15FN2O5 (±1.2 kJ/mol)**

isomer,enthalpy above the lowest of these (kJ/mol)
COC(=O)OCC#CC(=O)[C@H]1[C@H](F)[C@@H](NO)C[C@@H]1N,0.0
COC(=O)OCC#CC(=O)[C@H]1[C@H](F)[C@@H](NO)C[C@H]1N,3.9
COC(=O)OCC#CC(=O)[C@H]1[C@@H](F)[C@H](NO)C[C@H]1N,7.1
COC(=O)OCC#CC(=O)[C@H]1[C@H](F)[C@H](NO)C[C@H]1N,16.7

**C13H12O (±3 kJ/mol)**

isomer,enthalpy above the lowest of these (kJ/mol)
O=C/C=C/C=C/C=C/c1ccccc1,0.0
C#C/C=C/C(=O)Cc1ccc(C)cc1,77.1
CC#C/C=C\C=C/Oc1ccccc1,139.0
C#CC/C=C/C=C\Oc1ccccc1,170.6
CC#C/C=C/C=C/C=C/c1ccco1,185.9
C#CC/C=C/C=C/C=C/c1ccco1,218.5